## Calculated geometry and vibrations of O=C(/C=C(\O)CF)Cc1ccncc1, C10H10FNO2 (isolated molecules, Å, at the energy minimum)

24
O=C(/C=C(\O)CF)Cc1ccncc1 C10H10FNO2
H -2.34 0.19 -1.53
C 1.02 0.48 -3.24
C 0.08 -2.27 3.11
H 0.84 -3.02 2.92
C 0.25 0.95 1.04
H 1.97 0.55 -3.76
H -1.15 -0.74 1.18
F -1.12 -2.71 2.59
O 1.32 1.46 1.42
O 1.63 -0.53 3.00
H -0.24 2.70 -0.04
N 0.06 -0.21 -3.85
C -1.11 -0.29 -3.22
C -0.57 1.66 -0.01
H -1.88 -0.85 -3.73
C 0.87 1.10 -2.00
C -1.37 0.29 -1.99
H -1.62 1.62 0.26
C -0.23 -0.31 1.54
C -0.36 1.02 -1.36
C 0.49 -0.97 2.49
H 1.82 0.33 2.53
H 1.69 1.65 -1.56
H -0.04 -2.14 4.18

Frequencies (harmonic, cm-1): 12, 24, 46, 96, 133, 146, 167, 223, 268, 321, 383, 387, 465, 492, 520, 542, 574, 654, 678, 732, 771, 805, 818, 876, 887, 920, 936, 959, 976, 982, 1005, 1008, 1046, 1092, 1102, 1114, 1132, 1196, 1230, 1244, 1261, 1268, 1281, 1314, 1371, 1383, 1422, 1447, 1476, 1482, 1499, 1531, 1612, 1644, 1660, 1701, 3064, 3066, 3117, 3129, 3172, 3174, 3191, 3194, 3194, 3240
Zero-point energy: 489.6 kJ/mol
Entropy at 298.15 K (vibrations below 60 cm^-1 counted as 60): 469.6 J/(mol K)
Rotational constants (GHz): 1.147, 0.364, 0.316